## Deprotonation enthalpies (calculated, gas phase, 298.15 K, from a machine-learned potential, ±0.5 kcal/mol)

### O=C(O)c1csc(Br)n1

{"ion_formed": "O=C([O-])c1csc(Br)n1", "atom": "O", "deprotonation_enthalpy_kcal_per_mol": 336.0}

### CC(=O)Oc1cccc(S)n1

{"ion_formed": "CC(=O)Oc1cccc([S-])n1", "atom": "S", "deprotonation_enthalpy_kcal_per_mol": 332.0}
{"ion_formed": "[CH2-]C(=O)Oc1cccc(S)n1", "atom": "C", "deprotonation_enthalpy_kcal_per_mol": 356.5}

### NC(O)(COc1ccccc1)C(F)F

{"ion_formed": "NC([O-])(COc1ccccc1)C(F)F", "atom": "O", "deprotonation_enthalpy_kcal_per_mol": 354.6}
{"ion_formed": "[NH-]C(O)(COc1ccccc1)C(F)F", "atom": "N", "deprotonation_enthalpy_kcal_per_mol": 368.7}